## Computed geometry (isolated molecules, Å, at the energy minimum)

24
C12H11Cl
C 0.11 0.26 -1.13
H -0.77 -1.84 3.19
Cl -1.24 -0.54 -3.36
H 0.25 0.56 2.74
H -2.92 -0.77 1.30
H 3.17 1.76 -0.80
H 1.13 0.54 -4.37
H -1.44 -2.72 1.82
C -1.65 -1.96 2.57
C -2.03 -0.64 1.90
C -0.96 -0.21 -0.32
C 2.28 1.21 -2.66
C 1.24 0.84 -0.51
H -2.46 -2.32 3.20
C -0.92 -0.10 1.05
H 3.10 1.57 -3.26
C 0.22 0.48 1.66
H -2.28 0.10 2.67
C 1.16 0.63 -3.30
C 0.11 0.17 -2.55
C 2.32 1.31 -1.30
H 2.13 1.39 1.38
C 1.27 0.94 0.91
H -1.82 -0.65 -0.80

Structure: CCc1ccc2cccc(Cl)c2c1

32
C14H17N
C -0.91 1.46 -1.25
H -1.48 3.01 1.73
H -0.53 1.08 -3.31
H -3.43 1.46 -2.37
C 0.26 0.31 0.56
C -0.08 0.46 -0.81
C -1.29 1.58 -2.70
C -0.24 1.27 1.49
H 2.16 -1.52 2.72
H -1.29 2.63 -2.99
C 1.11 -0.74 1.03
H 1.35 0.19 4.29
C 2.72 -2.46 0.47
H -2.67 -0.08 -2.73
C 0.16 1.20 2.85
H -2.09 3.17 -0.65
H -2.93 1.09 -4.03
N 1.53 -1.72 0.10
H -0.22 1.94 3.54
H 3.52 -1.77 0.74
C -2.66 0.98 -2.98
H 0.36 -0.23 -1.52
C -1.10 2.29 1.02
H 3.04 -3.05 -0.38
C 1.03 0.23 3.26
H 2.56 -3.15 1.32
C -1.43 2.37 -0.31
C 1.50 -0.75 2.35
H 0.79 -3.21 -1.16
H 0.23 -3.34 0.53
H -0.43 -2.09 -0.54
C 0.47 -2.64 -0.29

Structure: CCc1ccc2cccc(N(C)C)c2c1

26
C12H13N
H -3.37 0.80 -1.19
C 1.59 0.08 2.49
C -0.80 0.04 1.87
H 3.58 0.75 -1.72
H 0.10 0.31 -1.88
H -2.33 -1.96 -2.00
H 3.69 0.11 2.84
C -3.12 -1.29 -1.67
H -3.52 -1.67 -0.73
C 2.27 0.36 -0.23
C 0.90 0.25 0.14
C 0.57 0.12 1.51
H -1.06 -0.05 2.92
H -3.92 -1.30 -2.41
C -1.79 0.06 0.92
H -2.83 -0.00 1.21
N 2.62 0.47 -1.58
C -0.14 0.26 -0.82
H 2.00 1.04 -2.12
C 3.24 0.30 0.75
H 1.32 -0.02 3.53
H -2.18 0.49 -2.44
C 2.90 0.15 2.10
C -2.56 0.13 -1.49
H 4.29 0.38 0.46
C -1.46 0.17 -0.46

Structure: CCc1ccc2cccc(N)c2c1

30
C13H14O2S
C 0.24 -0.67 -0.41
H 0.98 -1.93 -2.57
H 2.30 1.27 -0.20
C -0.01 -0.50 -3.85
C -0.59 -1.00 -1.46
C -0.03 0.78 3.05
C -0.27 -0.12 0.79
H -1.01 -0.11 -4.04
H -1.86 1.34 4.06
H -0.64 -2.40 -3.06
H 0.38 -0.92 -4.78
C -0.03 -1.55 -2.75
H 0.61 1.06 3.87
H 0.63 0.34 -3.57
C 2.76 1.45 0.77
H -3.30 0.74 2.15
H -2.63 -1.05 -2.17
H 2.45 2.40 1.19
H 3.84 1.40 0.69
C -1.68 0.08 0.90
C -2.23 0.61 2.09
C -2.51 -0.27 -0.19
H -3.58 -0.12 -0.10
C -1.43 0.94 3.15
O 2.69 -1.09 1.31
O 2.77 0.53 3.19
H 1.30 -0.88 -0.49
S 2.29 0.16 1.89
C 0.53 0.27 1.91
C -1.98 -0.78 -1.34

Structure: CCc1ccc2cccc(S(C)(=O)=O)c2c1

25
C12H12S
C 0.09 1.61 1.06
H -0.62 -1.65 -0.88
C 1.36 2.51 -0.85
C -0.91 -0.59 0.93
C 0.80 0.19 -2.32
H -0.46 -1.73 3.41
H 2.43 3.15 -2.58
C -0.64 0.61 1.64
C 1.54 1.21 -2.87
C 0.31 0.29 -0.98
C 1.84 2.37 -2.12
C -0.44 -0.73 -0.35
H -1.02 0.73 2.65
H 0.30 2.52 1.61
H -2.02 -2.40 0.86
S 0.55 -1.26 -3.31
H 1.89 1.12 -3.89
C -1.67 -1.70 1.61
H 0.06 -2.87 2.17
C 0.59 1.48 -0.26
H 1.57 3.40 -0.28
H -0.78 -1.33 -3.16
H -2.55 -1.28 2.10
C -0.81 -2.42 2.65
H -1.38 -3.21 3.14

Structure: CCc1ccc2cccc(S)c2c1

26
C12H11NO2
O -3.16 0.48 -0.43
C -0.57 -0.71 -0.03
H 0.42 2.74 -1.85
C 1.79 -0.84 0.57
C 1.20 2.49 -1.13
H 2.61 -1.39 1.02
N -3.02 -0.72 -0.60
H 2.00 3.30 0.72
H 0.27 3.57 0.50
C -0.32 0.56 -0.60
H 2.15 2.49 -1.66
H -3.00 -3.07 0.42
C 1.23 3.54 -0.02
C 0.94 1.11 -0.58
H 1.13 -3.22 1.57
O -3.83 -1.44 -1.19
C -0.95 -3.30 1.08
C 2.00 0.39 0.03
C 0.50 -1.43 0.56
C -2.02 -2.63 0.47
C -1.83 -1.37 -0.04
H -1.13 1.11 -1.05
H 2.99 0.83 0.05
C 0.29 -2.71 1.11
H -1.11 -4.28 1.50
H 1.43 4.53 -0.42

Structure: CCc1ccc2cccc([N+](=O)[O-])c2c1